## Electron affinities of radicals, calculated (isolated molecules, 298.15 K, ±1.8 kJ/mol)

radical: anion; electron affinity (kJ/mol)
- Fc1cc([S])n[nH]1: Fc1cc([S-])n[nH]1; 229
- FC1=CC(S)=N[N]1: Fc1cc(S)n[n-]1; 292
- [C]#CC(C)(C)CSC: [C-]#CC(C)(C)CSC; 304
- [S]c1cnco1: [S-]c1cnco1; 241
- [C]#CCP(=O)(O)O: [C-]#CCP(=O)(O)O; 365
- C#CCP([O])(=O)O: C#CCP(=O)([O-])O; 430
- NC(=O)[C]1CC(S)CO1: NC(=O)[C-]1CC(S)CO1; 110
- NC(=O)C1CC([S])CO1: NC(=O)C1CC([S-])CO1; 248